Geometry and vibrations, computed (isolated molecules, Å, at the energy minimum)

C#CC/C=C/OCC(=C)c1ccc([N+](=O)[O-])cc1, C14H13NO3

31
C14H13NO3
C 3.0124 -1.1150 -4.7411
C 1.8275 -0.9019 -4.6918
C 0.3916 -0.6400 -4.6269
C -0.0813 -0.0594 -3.3189
C 0.7350 0.1883 -2.2931
O 0.4014 0.7026 -1.0827
C -0.9729 0.9822 -0.8848
C -1.1654 1.4586 0.5231
C -1.8194 2.6030 0.7520
C -0.6708 0.5983 1.6197
C -0.3163 1.1517 2.8550
C 0.1077 0.3519 3.9041
C 0.1854 -1.0174 3.7027
N 0.6306 -1.8733 4.8073
O 0.9091 -1.3314 5.8672
O 0.6936 -3.0768 4.6023
C -0.1326 -1.6014 2.4876
C -0.5522 -0.7848 1.4481
H 4.0555 -1.3048 -4.7942
H 0.1252 0.0369 -5.4417
H -0.1411 -1.5730 -4.8245
H -1.1394 0.1528 -3.2606
H 1.7951 -0.0124 -2.3475
H -1.5584 0.0745 -1.0718
H -1.3087 1.7476 -1.5884
H -2.1574 3.2200 -0.0682
H -2.0504 2.9375 1.7528
H -0.3520 2.2230 2.9901
H 0.3852 0.7685 4.8591
H -0.0471 -2.6698 2.3689
H -0.7898 -1.2360 0.4961

Harmonic vibrations (cm^-1): 20, 27, 39, 56, 68, 91, 105, 147, 170, 174, 211, 262, 290, 305, 314, 323, 335, 417, 441, 454, 482, 529, 553, 596, 617, 640, 647, 658, 688, 720, 732, 775, 783, 785, 846, 869, 878, 889, 938, 958, 974, 979, 985, 996, 1020, 1033, 1041, 1075, 1129, 1131, 1143, 1207, 1229, 1243, 1262, 1308, 1316, 1340, 1345, 1357, 1379, 1386, 1405, 1433, 1464, 1483, 1518, 1539, 1581, 1647, 1649, 1687, 1713, 2179, 2998, 3033, 3058, 3062, 3156, 3196, 3202, 3205, 3215, 3235, 3236, 3246, 3463
Zero-point energy: 150.5 kcal/mol
Entropy at 298.15 K (vibrations below 60 cm^-1 counted as 60): 559.1 J/(mol K)
Rotational constants (GHz): 0.702, 0.169, 0.144

C=C(Br)CO/C=C\C, C6H9BrO

17
C6H9BrO
C -1.9062 -0.3004 -1.1676
C -1.1408 -1.3674 -1.3506
Br -1.8217 -2.9421 -2.1563
C 0.3081 -1.5009 -0.9812
O 0.8120 -0.3423 -0.3587
C 0.4931 -0.2239 0.9676
C 0.6673 0.9153 1.6337
C 1.1827 2.1835 1.0329
H -1.4797 0.5781 -0.7050
H -2.9422 -0.2888 -1.4666
H 0.4397 -2.3772 -0.3388
H 0.8991 -1.6577 -1.8826
H 0.1120 -1.1233 1.4371
H 0.4229 0.8979 2.6865
H 0.4838 3.0037 1.1982
H 2.1302 2.4728 1.4884
H 1.3399 2.0726 -0.0369

Harmonic vibrations (cm^-1): 27, 51, 98, 118, 174, 236, 302, 350, 394, 413, 458, 646, 702, 714, 741, 915, 930, 932, 942, 975, 1053, 1061, 1125, 1151, 1184, 1268, 1323, 1393, 1406, 1424, 1442, 1492, 1500, 1503, 1689, 1730, 3022, 3038, 3095, 3103, 3138, 3161, 3164, 3196, 3265
Zero-point energy: 85.8 kcal/mol
Entropy at 298.15 K (vibrations below 60 cm^-1 counted as 60): 413.3 J/(mol K)
Rotational constants (GHz): 5.025, 0.484, 0.467

C=C(Br)CO/C=C\C1CCC1, C9H13BrO

24
C9H13BrO
C 2.9701 1.0195 0.4139
C 3.1558 1.1090 -0.8959
Br 4.8604 1.5016 -1.6257
C 2.1119 0.9299 -1.9597
O 0.8527 0.5970 -1.4223
C 0.7118 -0.7203 -1.0809
C -0.2753 -1.1439 -0.2923
C -1.3007 -0.2792 0.3438
C -2.7995 -0.6012 0.1072
C -3.0729 -0.2019 1.5725
C -1.5767 -0.4461 1.8609
H 1.9829 0.7917 0.7901
H 3.7795 1.1650 1.1115
H 2.4454 0.1678 -2.6712
H 1.9858 1.8634 -2.5063
H 1.4427 -1.3929 -1.5157
H -0.3299 -2.2112 -0.1159
H -1.1090 0.7684 0.1132
H -3.3124 -0.0621 -0.6860
H -2.9379 -1.6728 -0.0401
H -3.3222 0.8549 1.6530
H -3.8017 -0.7830 2.1321
H -1.0618 0.2239 2.5465
H -1.3992 -1.4774 2.1676

Harmonic vibrations (cm^-1): 14, 33, 42, 83, 103, 166, 224, 239, 298, 345, 386, 393, 405, 533, 601, 669, 703, 722, 760, 792, 795, 911, 916, 932, 934, 939, 950, 962, 999, 1041, 1061, 1110, 1124, 1172, 1192, 1203, 1237, 1256, 1263, 1265, 1281, 1288, 1322, 1347, 1399, 1424, 1447, 1482, 1491, 1495, 1517, 1689, 1718, 3023, 3053, 3057, 3069, 3081, 3102, 3114, 3118, 3134, 3152, 3163, 3177, 3264
Zero-point energy: 126.1 kcal/mol
Entropy at 298.15 K (vibrations below 60 cm^-1 counted as 60): 463.4 J/(mol K)
Rotational constants (GHz): 2.939, 0.231, 0.222

C=C(Br)CO/C=C\NC(C)=O, C7H10BrNO2

21
C7H10BrNO2
C 1.9416 0.3346 2.0856
C 1.4860 1.5691 2.2476
Br 2.1611 2.6989 3.6100
C 0.4257 2.2470 1.4296
O -0.1065 1.4058 0.4299
C -1.0167 0.4842 0.8845
C -1.3393 -0.5552 0.1167
N -0.7493 -0.7588 -1.1285
C -1.0610 -1.8334 -1.9182
C -0.3625 -1.8729 -3.2529
O -1.8556 -2.6843 -1.5701
H 1.5285 -0.2825 1.3006
H 2.7105 -0.0729 2.7226
H -0.3685 2.6094 2.0892
H 0.8544 3.1081 0.9195
H -1.4601 0.6588 1.8539
H -2.0714 -1.2866 0.4120
H -0.0934 -0.0724 -1.4564
H 0.4567 -1.1612 -3.3272
H 0.0119 -2.8794 -3.4172
H -1.0922 -1.6563 -4.0310

Harmonic vibrations (cm^-1): 12, 32, 39, 56, 93, 106, 164, 190, 259, 300, 343, 386, 399, 448, 505, 555, 618, 638, 671, 701, 726, 736, 899, 916, 929, 945, 1005, 1018, 1058, 1072, 1123, 1161, 1184, 1235, 1287, 1321, 1385, 1405, 1414, 1426, 1479, 1490, 1497, 1533, 1690, 1748, 1759, 3028, 3058, 3106, 3138, 3155, 3163, 3206, 3263, 3264, 3648
Zero-point energy: 102.9 kcal/mol
Entropy at 298.15 K (vibrations below 60 cm^-1 counted as 60): 481.9 J/(mol K)
Rotational constants (GHz): 2.860, 0.218, 0.215

C=C(Br)CO/C=C/OC(C)=O, C7H9BrO3

20
C7H9BrO3
C 0.2212 -1.4322 2.5666
C -0.0898 -0.1587 2.7580
Br -1.6197 0.3446 3.7538
C 0.6792 1.0371 2.2735
O 1.7701 0.6977 1.4436
C 1.4916 0.4542 0.1343
C 0.2835 0.3443 -0.4138
O 0.2310 0.1407 -1.7854
C -0.9939 -0.1248 -2.3069
C -0.9029 -0.2842 -3.7928
O -1.9949 -0.2001 -1.6485
H 1.1032 -1.6751 1.9915
H -0.3850 -2.2304 2.9637
H 1.1018 1.5578 3.1318
H 0.0064 1.7266 1.7561
H 2.3900 0.3547 -0.4555
H -0.6666 0.3814 0.0919
H -0.6997 0.6862 -4.2425
H -0.0827 -0.9489 -4.0508
H -1.8428 -0.6708 -4.1688

Harmonic vibrations (cm^-1): 17, 27, 53, 66, 93, 131, 174, 223, 255, 307, 349, 372, 396, 409, 448, 597, 608, 669, 696, 706, 805, 912, 920, 933, 937, 1006, 1014, 1054, 1070, 1143, 1155, 1232, 1274, 1300, 1324, 1343, 1406, 1411, 1422, 1481, 1488, 1494, 1692, 1726, 1813, 3034, 3067, 3102, 3143, 3164, 3185, 3222, 3249, 3266
Zero-point energy: 94.9 kcal/mol
Entropy at 298.15 K (vibrations below 60 cm^-1 counted as 60): 477.2 J/(mol K)
Rotational constants (GHz): 1.341, 0.331, 0.285

C=C(Br)CO/C=C/OC(F)(F)F, C6H6BrF3O2

18
C6H6BrF3O2
C 1.0881 1.9010 0.6554
C -0.1064 2.1664 0.1475
Br -0.3435 3.5064 -1.1693
C -1.4062 1.5080 0.5105
O -1.2539 0.4507 1.4376
C -0.8487 -0.7432 0.9474
C -0.4697 -1.0119 -0.2997
O -0.1921 -2.3454 -0.6102
C 1.0697 -2.5711 -1.0248
F 1.1738 -3.8492 -1.3299
F 1.3847 -1.8489 -2.1028
F 1.9717 -2.2824 -0.0869
H 1.1826 1.1275 1.4039
H 1.9700 2.4343 0.3386
H -2.0560 2.2369 0.9919
H -1.9087 1.1511 -0.3924
H -0.8720 -1.5190 1.6975
H -0.3833 -0.3114 -1.1145

Harmonic vibrations (cm^-1): 18, 27, 48, 70, 108, 192, 224, 240, 308, 338, 351, 398, 410, 449, 483, 562, 629, 681, 685, 695, 715, 803, 900, 918, 930, 947, 997, 1053, 1144, 1168, 1211, 1234, 1256, 1307, 1311, 1339, 1353, 1407, 1425, 1496, 1692, 1725, 3038, 3109, 3165, 3225, 3233, 3266
Zero-point energy: 74.7 kcal/mol
Entropy at 298.15 K (vibrations below 60 cm^-1 counted as 60): 470.2 J/(mol K)
Rotational constants (GHz): 1.265, 0.269, 0.244